## Geometry, computed (isolated molecules, Å, at the energy minimum)

29
C11H16O2
H -2.405 0.189 1.610
H -3.780 1.285 1.030
C -0.813 -1.431 -0.752
H -0.804 -3.187 -2.050
C 1.965 2.271 0.726
H 2.337 2.553 1.709
H -2.411 -4.550 -0.706
H 2.070 0.141 1.184
C -1.950 -3.680 -0.256
C -2.752 0.969 0.952
O -0.672 1.336 -0.232
H -0.282 0.682 1.673
H -2.495 -3.200 0.547
C -1.004 -2.870 -1.031
C 2.991 2.056 -0.409
H -1.219 -0.737 -1.478
C 2.160 0.840 -0.878
C -1.984 1.553 0.032
H 3.958 1.748 -0.016
C 0.038 0.469 0.646
H 1.177 2.957 0.423
O -0.541 -3.787 -0.043
H 1.428 1.125 -1.631
C -0.194 -0.980 0.336
H 0.214 -1.693 1.044
H 2.692 -0.049 -1.208
H -2.374 2.311 -0.634
C 1.512 0.809 0.524
H 3.137 2.869 -1.115

Structure: C=CO[C@@H](/C=C/[C@@H]1CO1)C1CCC1

29
C11H16O2
H 3.786 3.056 0.936
C -0.905 -2.610 -1.105
H 1.390 3.532 1.469
O 2.173 3.120 -0.447
H 0.314 -1.037 -1.994
H -1.359 -2.871 -2.058
H 3.292 1.438 0.203
H -3.768 1.938 1.168
O -1.376 -0.382 0.775
C 0.159 1.096 -0.397
C 0.924 -1.999 -0.137
H -2.828 -0.067 2.117
C -0.812 -0.043 -0.488
H 0.960 -3.664 -1.560
H 0.301 -4.172 0.006
H 0.192 1.296 1.690
C -2.416 0.368 1.217
H 0.556 1.463 -1.338
C -2.919 1.482 0.685
C 0.589 1.635 0.741
H -2.509 1.961 -0.190
C 1.602 2.710 0.793
H -1.629 0.221 -1.170
C -0.120 -1.283 -1.023
H 0.679 -1.877 0.916
C 0.391 -3.341 -0.689
H -1.654 -2.656 -0.316
H 1.973 -1.758 -0.296
C 3.013 2.444 0.490

Structure: C=CO[C@@H](/C=C/[C@H]1CO1)C1CCC1

29
C11H16O2
H -1.715 1.008 0.557
H 0.984 0.326 -3.998
H 2.299 1.597 0.141
C 0.387 0.365 -3.098
H 3.592 0.412 -0.122
H 0.888 -1.111 2.301
H -1.219 1.296 -4.018
H -1.474 0.928 -2.225
C 1.523 -0.438 0.230
O -3.702 0.288 0.652
C -0.837 0.896 -3.093
H -2.482 -1.941 -0.047
C -3.081 -0.058 1.886
H -3.064 0.727 2.631
H 1.934 -1.435 0.057
C 2.594 0.347 1.919
H -3.305 -1.055 2.246
C -0.642 -1.198 -0.716
H -0.398 -2.129 -1.215
H 0.040 0.845 -0.609
C 1.177 -0.238 1.722
C 2.655 0.598 0.396
C 0.437 -0.160 -0.785
H 2.699 1.204 2.580
H 3.300 -0.424 2.222
O 1.073 -0.178 -2.062
C -1.802 -1.098 -0.061
H 0.416 0.535 1.841
C -2.279 0.090 0.668

Structure: C=CO[C@@H](/C=C\[C@@H]1CO1)C1CCC1

29
C11H16O2
H 0.755 3.014 0.657
H -1.402 4.226 1.298
H -0.542 -2.453 -2.358
H 0.423 -0.197 -1.966
H -1.681 0.486 1.944
C -1.410 -0.344 2.576
H -1.055 -0.260 -0.012
H 1.815 -2.233 -3.162
H -2.997 3.639 0.593
H 0.055 -2.982 -0.767
H 2.836 -0.612 -1.555
H -1.835 1.680 -0.427
C 0.680 0.932 0.480
C 0.150 2.154 0.394
C -1.915 3.635 0.550
O 0.265 -1.337 1.134
H -1.913 -0.446 3.524
H 2.199 -3.465 -1.946
H -0.219 -2.047 2.940
C 0.025 -0.367 0.112
C 0.623 -0.917 -1.169
C -1.222 2.480 -0.032
O -1.361 3.711 -0.760
H 2.418 -1.695 -0.206
C 2.111 -1.334 -1.187
C 0.257 -2.346 -1.627
H 1.704 0.829 0.822
C 1.715 -2.506 -2.113
C -0.477 -1.244 2.264

Structure: C=CO[C@@H](/C=C\[C@H]1CO1)C1CCC1

38
C13H20N4O
C -0.522 3.182 -0.691
H 1.414 -3.006 0.666
C 0.424 -2.244 -2.246
H -0.219 5.456 -2.942
N -0.971 1.329 0.756
C -1.138 1.805 -0.493
H 1.193 5.393 0.917
C -1.037 -2.286 1.871
H -1.392 -2.090 2.883
H 0.668 -1.318 -2.770
O -1.711 1.234 -1.399
C 1.655 -2.770 -1.487
H -0.457 1.915 1.394
N 0.133 3.720 0.342
C -0.115 4.953 -1.990
C -1.456 0.030 1.169
H 0.599 -0.318 -0.457
H 0.235 -0.243 3.231
H -0.346 -3.127 1.921
H -1.016 -2.872 -0.773
H 1.414 -1.340 2.517
H -1.957 0.142 2.133
H 1.643 -3.859 -1.457
N 0.564 5.593 -1.038
C -0.588 -1.938 -1.146
H -1.395 -1.289 -1.480
H -2.198 -0.279 0.434
C -0.360 -1.041 1.302
C 0.652 4.922 0.106
H 2.431 -1.645 0.242
H -1.894 -2.588 1.269
H 0.053 -2.951 -2.987
H 1.257 0.296 1.888
C 1.540 -2.195 -0.054
C 0.699 -0.551 2.291
H 2.585 -2.476 -1.971
N -0.677 3.752 -1.881
C 0.290 -1.296 -0.068

Structure: CC(C)(CNC(=O)c1ncncn1)C1CCCC1

25
C10H14O
C -1.914 -2.532 -0.712
H -2.607 -3.004 -2.686
H 4.216 1.577 0.432
O -1.549 -1.217 -1.075
C 3.174 1.716 0.682
H -3.287 -4.025 -1.412
H -1.137 1.314 -0.668
C 1.476 2.625 2.121
H 3.584 2.881 2.440
H -0.552 2.221 1.545
C 2.820 2.448 1.811
C 2.188 1.168 -0.130
H -1.034 -3.185 -0.755
H 1.192 3.197 2.993
C -0.226 0.716 -0.693
H 2.468 0.606 -1.012
H -2.281 -2.542 0.321
H -0.915 -0.668 0.812
H 0.106 0.666 -1.730
C 0.836 1.342 0.168
C 0.494 2.075 1.304
C -0.557 -0.689 -0.225
H 0.342 -1.317 -0.251
H -3.854 -2.361 -1.613
C -2.982 -3.010 -1.665

Structure: CCOCCc1ccccc1